Reaction enthalpies from bond strengths, calculated (isolated molecules, 298.15 K, bond dissociation enthalpies in kJ/mol, ±2 kJ/mol)

CC(=O)c1sncc1C + water (O) → acetic acid (CC(=O)O) + Cc1cnsc1: ΔH -25.2 kJ/mol
  broken: C-C in CC(=O)c1sncc1C 425.3, O-H in water (O) 496.4
  formed: C-O in acetic acid (CC(=O)O) 457.5, C-H in Cc1cnsc1 489.4

CC(=O)c1snnc1Cl + hydrogen bromide (Br) → Clc1nnsc1Br + acetaldehyde (CC=O): ΔH 70.1 kJ/mol
  broken: C-C in CC(=O)c1snnc1Cl 428.4, Br-H in hydrogen bromide (Br) 364.7
  formed: C-Br in Clc1nnsc1Br 350.1, C-H in acetaldehyde (CC=O) 372.9